Conformers, calculated (isolated molecules, atoms numbered as in the SMILES, hydrogens last, ±0.4 kJ/mol)

C[C@@H](OC[C@H]1CCCCN[C@@H]([Si](C)(C)C)S1)c1ccncc1N:

| conformer | shape | relative energy (kJ/mol) |
| --- | --- | --- |
| 1 | C1-C2-O3-C4 -167°; C2-O3-C4-C5 -177°; O3-C4-C5-C6 -60°; N10-C11-Si12-C13 72°; C1-C2-C17-C18 107°; hydrogen bond N23-H···O3 2.14 Å | 0.0 |
| 2 | C1-C2-O3-C4 -172°; C2-O3-C4-C5 172°; O3-C4-C5-C6 168°; N10-C11-Si12-C13 82°; C1-C2-C17-C18 105°; hydrogen bond N23-H···O3 2.07 Å | 6.8 |
| 3 | C1-C2-O3-C4 61°; C2-O3-C4-C5 167°; O3-C4-C5-C6 -63°; N10-C11-Si12-C13 -48°; C1-C2-C17-C18 -7°; hydrogen bond N23-H···O3 2.15 Å | 13.3 |
| 4 | C1-C2-O3-C4 -161°; C2-O3-C4-C5 -173°; O3-C4-C5-C6 66°; N10-C11-Si12-C13 -65°; C1-C2-C17-C18 106°; hydrogen bond N23-H···O3 2.20 Å | 14.6 |
| 5 | C1-C2-O3-C4 65°; C2-O3-C4-C5 173°; O3-C4-C5-C6 178°; N10-C11-Si12-C13 64°; C1-C2-C17-C18 -5°; hydrogen bond N23-H···O3 2.16 Å | 16.9 |

C[C@@H](OC[C@H]1CCCCN[C@H]([Si](C)(C)C)S1)c1ccncc1N:

| conformer | shape | relative energy (kJ/mol) |
| --- | --- | --- |
| 1 | C1-C2-O3-C4 -169°; C2-O3-C4-C5 -179°; O3-C4-C5-C6 -64°; N10-C11-Si12-C13 175°; C1-C2-C17-C18 109°; hydrogen bond N23-H···O3 2.16 Å | 0.0 |
| 2 | C1-C2-O3-C4 65°; C2-O3-C4-C5 161°; O3-C4-C5-C6 60°; N10-C11-Si12-C13 54°; C1-C2-C17-C18 -3°; hydrogen bond N23-H···O3 2.11 Å | 4.4 |
| 3 | C1-C2-O3-C4 -168°; C2-O3-C4-C5 -174°; O3-C4-C5-C6 58°; N10-C11-Si12-C13 159°; C1-C2-C17-C18 110°; hydrogen bond N23-H···O3 2.14 Å | 6.2 |
| 4 | C1-C2-O3-C4 -168°; C2-O3-C4-C5 -178°; O3-C4-C5-C6 173°; N10-C11-Si12-C13 171°; C1-C2-C17-C18 106°; hydrogen bond N23-H···O3 2.09 Å | 9.2 |
| 5 | C1-C2-O3-C4 -170°; C2-O3-C4-C5 -179°; O3-C4-C5-C6 -60°; N10-C11-Si12-C13 68°; C1-C2-C17-C18 106°; hydrogen bond N23-H···O3 2.11 Å | 10.9 |

C[C@@H](OC/C=N/O)Oc1ncn[nH]1:

| conformer | shape | relative energy (kJ/mol) |
| --- | --- | --- |
| 1 | C1-C2-O3-C4 -168°; C2-O3-C4-C5 -72°; O3-C4-C5-N6 125°; C5-N6-O7-H21 -179°; C1-C2-O8-C9 105° | 0.0 |
| 2 | C1-C2-O3-C4 -170°; C2-O3-C4-C5 73°; O3-C4-C5-N6 -117°; C5-N6-O7-H21 -179°; C1-C2-O8-C9 86° | 4.0 |
| 3 | C1-C2-O3-C4 -171°; C2-O3-C4-C5 173°; O3-C4-C5-N6 126°; C5-N6-O7-H21 179°; C1-C2-O8-C9 85° | 5.9 |
| 4 | C1-C2-O3-C4 -170°; C2-O3-C4-C5 174°; O3-C4-C5-N6 -123°; C5-N6-O7-H21 -179°; C1-C2-O8-C9 138° | 6.1 |
| 5 | C1-C2-O3-C4 -170°; C2-O3-C4-C5 177°; O3-C4-C5-N6 -124°; C5-N6-O7-H21 -178°; C1-C2-O8-C9 85° | 6.1 |

C[C@@H](OC/C=N\O)Oc1ncn[nH]1:

| conformer | shape | relative energy (kJ/mol) |
| --- | --- | --- |
| 1 | C1-C2-O3-C4 -179°; C2-O3-C4-C5 -91°; O3-C4-C5-N6 140°; C5-N6-O7-H21 -171°; C1-C2-O8-C9 135° | 0.0 |
| 2 | C1-C2-O3-C4 -170°; C2-O3-C4-C5 177°; O3-C4-C5-N6 -178°; C5-N6-O7-H21 179°; C1-C2-O8-C9 84° | 0.7 |
| 3 | C1-C2-O3-C4 -175°; C2-O3-C4-C5 68°; O3-C4-C5-N6 -104°; C5-N6-O7-H21 177°; C1-C2-O8-C9 91° | 2.8 |
| 4 | C1-C2-O3-C4 -169°; C2-O3-C4-C5 64°; O3-C4-C5-N6 79°; C5-N6-O7-H21 178°; C1-C2-O8-C9 140° | 8.1 |

C[C@@H](OCN(C)[C@@H]1CSCC[C@@H]2OCC[C@@H]21)OB(O)c1nn[nH]n1:

| conformer | shape | relative energy (kJ/mol) |
| --- | --- | --- |
| 1 | C1-C2-O3-C4 -147°; C2-O3-C4-N5 -69°; O3-C4-N5-C6 85°; C4-N5-C7-C8 -31°; C1-C2-O17-B18 -60° | 0.0 |
| 2 | C1-C2-O3-C4 -94°; C2-O3-C4-N5 -73°; O3-C4-N5-C6 172°; C4-N5-C7-C8 84°; C1-C2-O17-B18 109° | 9.4 |
| 3 | C1-C2-O3-C4 -168°; C2-O3-C4-N5 178°; O3-C4-N5-C6 72°; C4-N5-C7-C8 74°; C1-C2-O17-B18 146° | 17.0 |
| 4 | C1-C2-O3-C4 -174°; C2-O3-C4-N5 173°; O3-C4-N5-C6 74°; C4-N5-C7-C8 75°; C1-C2-O17-B18 85° | 20.3 |

C[C@@H](OCN(C)[C@@H]1CSCC[C@@H]2OCC[C@H]21)OB(O)c1nn[nH]n1:

| conformer | shape | relative energy (kJ/mol) |
| --- | --- | --- |
| 1 | C1-C2-O3-C4 -119°; C2-O3-C4-N5 -70°; O3-C4-N5-C6 159°; C4-N5-C7-C8 -75°; C1-C2-O17-B18 97° | 0.0 |
| 2 | C1-C2-O3-C4 -164°; C2-O3-C4-N5 -72°; O3-C4-N5-C6 -57°; C4-N5-C7-C8 -144°; C1-C2-O17-B18 146° | 1.6 |
| 3 | C1-C2-O3-C4 56°; C2-O3-C4-N5 147°; O3-C4-N5-C6 163°; C4-N5-C7-C8 -77°; C1-C2-O17-B18 102° | 10.5 |
| 4 | C1-C2-O3-C4 -84°; C2-O3-C4-N5 -71°; O3-C4-N5-C6 -71°; C4-N5-C7-C8 58°; C1-C2-O17-B18 161° | 15.0 |
| 5 | C1-C2-O3-C4 -167°; C2-O3-C4-N5 -167°; O3-C4-N5-C6 75°; C4-N5-C7-C8 -65°; C1-C2-O17-B18 100° | 15.6 |